Calculated electron affinities of radicals (gas phase, 298.15 K, from a machine-learned potential, ±0.6 kcal/mol):

| radical | anion | electron affinity (kcal/mol) |
| --- | --- | --- |
| CC(C)(C)c1ccc2ccc(C([NH])=O)cc2n1 | CC(C)(C)c1ccc2ccc(C([NH-])=O)cc2n1 | 73.0 |
| CC(C)(C)c1ccc2ccc(C([NH])=O)nc2c1 | CC(C)(C)c1ccc2ccc(C([NH-])=O)nc2c1 | 69.2 |
| CC(C)(C)c1ccc2ccc(C[O])nc2c1 | CC(C)(C)c1ccc2ccc(C[O-])nc2c1 | 52.1 |